Enthalpies of homolysis (calculated, gas phase, 298.15 K, some bonds left out, ±0.02 eV):

**Nc1ccc(-c2c[nH]c(=O)nc2N)cc1**

bond: radicals formed; enthalpy of homolysis (eV)
- C-C: Nc1cc[c]cc1 + Nc1[c]c[nH]c(=O)n1; 5.325
- C-H: Nc1[c]cc(-c2c[nH]c(=O)nc2N)cc1 + [H]; 4.912
- C-H: Nc1ccc(-c2[c][nH]c(=O)nc2N)cc1 + [H]; 4.883
- C-H: Nc1c[c]c(-c2c[nH]c(=O)nc2N)cc1 + [H]; 4.875
- N-H: [NH]c1nc(=O)[nH]cc1-c1ccc(N)cc1 + [H]; 4.644
- C-N: Nc1ccc(-c2[c]nc(=O)[nH]c2)cc1 + [NH2]; 4.625
- C-N: [NH2] + Nc1nc(=O)[nH]cc1-c1cc[c]cc1; 4.553
- N-H: NC1=NC(=O)[N]C=C1c1ccc(N)cc1 + [H]; 4.226
- N-H: [NH]c1ccc(-c2c[nH]c(=O)nc2N)cc1 + [H]; 3.949

**O=CC1CC(=O)N(C2CC2)C1**

- C-H: O=CC1CC(=O)N(C2[CH]C2)C1 + [H]; 4.778
- C-N: O=CC1C[N]C(=O)C1 + [CH]1CC1; 4.509
- C-H: O=CC1CC(=O)N([C]2CC2)C1 + [H]; 4.408
- C-H: O=CC1[CH]C(=O)N(C2CC2)C1 + [H]; 4.152
- C-H: O=CC1[CH]N(C2CC2)C(=O)C1 + [H]; 4.023
- C-H: O=[C]C1CC(=O)N(C2CC2)C1 + [H]; 3.908
- C-H: O=C[C]1CC(=O)N(C2CC2)C1 + [H]; 3.817
- C-C: [CH]=O + O=C1C[CH]CN1C1CC1; 3.529

**CC(=O)NCC=CC(=O)CC(=O)O**

- O-H: CC(=O)NCC=CC(=O)CC([O])=O + [H]; 4.797
- C-O: CC(=O)NCC=CC(=O)C[C]=O + [OH]; 4.733
- C-H: CC(=O)NC[C]=CC(=O)CC(=O)O + [H]; 4.713
- N-H: CC(=O)[N]CC=CC(=O)CC(=O)O + [H]; 4.670
- C-H: CC(=O)NCC=[C]C(=O)CC(=O)O + [H]; 4.664
- C-H: [CH2]C(=O)NCC=CC(=O)CC(=O)O + [H]; 4.295
- C-C: [CH]=CCNC(C)=O + O=[C]CC(=O)O; 4.255
- C-N: C[C]=O + [NH]CC=CC(=O)CC(=O)O; 4.170
- C-C: [CH2]NC(C)=O + [CH]=CC(=O)CC(=O)O; 4.139
- C-H: CC(=O)NCC=CC(=O)[CH]C(=O)O + [H]; 3.963
- C-C: [CH3] + O=[C]NCC=CC(=O)CC(=O)O; 3.885
- C-C: [CH2]C(=O)C=CCNC(C)=O + O=[C]O; 3.701
- C-C: CC(=O)NCC=C[C]=O + [CH2]C(=O)O; 3.398
- C-N: CC([NH])=O + [CH2]C=CC(=O)CC(=O)O; 3.387
- C-H: CC(=O)N[CH]C=CC(=O)CC(=O)O + [H]; 3.254

**NC(=O)CNS(=O)(=O)CCl**

- N-H: [NH]C(=O)CNS(=O)(=O)CCl + [H]; 4.931
- N-H: NC(=O)C[N]S(=O)(=O)CCl + [H]; 4.481
- C-N: [NH2] + O=[C]CNS(=O)(=O)CCl; 4.412
- C-H: NC(=O)CNS(=O)(=O)[CH]Cl + [H]; 4.233
- C-N: [CH2]C(N)=O + [NH]S(=O)(=O)CCl; 3.819
- C-H: NC(=O)[CH]NS(=O)(=O)CCl + [H]; 3.782
- C-C: N[C]=O + [CH2]NS(=O)(=O)CCl; 3.609
- C-Cl: [CH2]S(=O)(=O)NCC(N)=O + [Cl]; 3.563
- N-S: [NH]CC(N)=O + O=[S](=O)CCl; 3.265
- C-S: NC(=O)CN[S](=O)=O + [CH2]Cl; 2.979

**O=CCC(=O)Nc1cccc(O)c1**

- C-H: O=CCC(=O)Nc1cc[c]c(O)c1 + [H]; 4.977
- C-H: O=CCC(=O)Nc1[c]ccc(O)c1 + [H]; 4.967
- C-H: O=CCC(=O)Nc1[c]c(O)ccc1 + [H]; 4.925
- C-N: [NH]C(=O)CC=O + Oc1c[c]ccc1; 4.915
- C-H: O=CCC(=O)Nc1c[c]cc(O)c1 + [H]; 4.896
- C-O: O=CCC(=O)Nc1c[c]ccc1 + [OH]; 4.863
- N-H: O=CCC(=O)[N]c1cccc(O)c1 + [H]; 4.284
- C-H: O=[C]CC(=O)Nc1cccc(O)c1 + [H]; 3.926
- C-H: O=C[CH]C(=O)Nc1cccc(O)c1 + [H]; 3.879
- O-H: [O]c1cccc(NC(=O)CC=O)c1 + [H]; 3.853
- C-N: O=[C]CC=O + [NH]c1cccc(O)c1; 3.762
- C-C: [CH2]C=O + O=[C]Nc1cccc(O)c1; 3.518
- C-C: [CH]=O + [CH2]C(=O)Nc1cccc(O)c1; 3.470

**NCCNC(=O)OC[N+](=O)[O-]**

- N-H: NCC[N]C(=O)OC[N+](=O)[O-] + [H]; 4.781
- C-N: [NH]CCN + O=[C]OC[N+](=O)[O-]; 4.666
- N-H: [NH]CCNC(=O)OC[N+](=O)[O-] + [H]; 4.403
- C-N: [CH2]CN + [NH]C(=O)OC[N+](=O)[O-]; 4.384
- C-O: NCCN[C]=O + [O]C[N+](=O)[O-]; 4.326
- C-H: NCCNC(=O)O[CH][N+](=O)[O-] + [H]; 4.285
- C-H: NC[CH]NC(=O)OC[N+](=O)[O-] + [H]; 4.057
- C-H: N[CH]CNC(=O)OC[N+](=O)[O-] + [H]; 4.055
- C-O: NCCNC([O])=O + [CH2][N+](=O)[O-]; 3.841
- C-N: [NH2] + [CH2]CNC(=O)OC[N+](=O)[O-]; 3.827
- C-C: [CH2]N + [CH2]NC(=O)OC[N+](=O)[O-]; 3.446
- C-N: [CH2]OC(=O)NCCN + O=[N+][O-]; 2.608

**CCC(N=O)[N+](=O)[O-]**

- C-H: [CH2]CC(N=O)[N+](=O)[O-] + [H]; 4.433
- C-H: CC[C](N=O)[N+](=O)[O-] + [H]; 3.045
- C-C: [CH2]C + O=N[CH][N+](=O)[O-]; 2.721
- C-N: CC[CH][N+](=O)[O-] + [N]=O; 1.397
- C-N: CC[CH]N=O + O=[N+][O-]; 1.163

**O=CC1CNCCO1**

- C-H: O=CC1CNC[CH]O1 + [H]; 4.219
- N-H: O=CC1C[N]CCO1 + [H]; 4.139
- C-H: O=CC1CN[CH]CO1 + [H]; 4.032
- C-H: O=CC1[CH]NCCO1 + [H]; 4.025
- C-H: O=[C]C1CNCCO1 + [H]; 3.902
- C-C: [CH]=O + [CH]1CNCCO1; 3.505